Bond dissociation enthalpies (calculated, isolated molecules, 298.15 K, from a machine-learned potential, ±3 kJ/mol)

O=C(CS)Nc1cccc(O)c1:

bond,radicals formed,bond dissociation enthalpy (kJ/mol)
C-S,[CH2]C(=O)Nc1cccc(O)c1 + [SH],298.4
C-C,O=[C]Nc1cccc(O)c1 + [CH2]S,343.1
C-N,O=[C]CS + [NH]c1cccc(O)c1,357.9
C-H,O=C([CH]S)Nc1cccc(O)c1 + [H],361.6
S-H,O=C(C[S])Nc1cccc(O)c1 + [H],364.1
O-H,[O]c1cccc(NC(=O)CS)c1 + [H],370.7
N-H,O=C(CS)[N]c1cccc(O)c1 + [H],414.9
C-O,O=C(CS)Nc1c[c]ccc1 + [OH],469.7
C-N,[NH]C(=O)CS + Oc1c[c]ccc1,472.1
C-H,O=C(CS)Nc1c[c]cc(O)c1 + [H],472.5
C-H,O=C(CS)Nc1[c]c(O)ccc1 + [H],475.9
C-H,O=C(CS)Nc1[c]ccc(O)c1 + [H],478.5
C-H,O=C(CS)Nc1cc[c]c(O)c1 + [H],480.4

C=CC1CC(F)CC1C(=O)Oc1nc2ncc(C(F)F)cc2o1:

bond,radicals formed,bond dissociation enthalpy (kJ/mol)
C-O,C=CC1CC(F)CC1[C]=O + [O]c1nc2ncc(C(F)F)cc2o1,286.0
C-H,C=C[C]1CC(F)CC1C(=O)Oc1nc2ncc(C(F)F)cc2o1 + [H],355.7
C-H,C=CC1CC(F)C[C]1C(=O)Oc1nc2ncc(C(F)F)cc2o1 + [H],377.9
C-C,C=CC1[CH]CC(F)C1 + O=[C]Oc1nc2ncc(C(F)F)cc2o1,386.9
C-H,C=CC1CC(F)CC1C(=O)Oc1nc2ncc([C](F)F)cc2o1 + [H],395.2
C-C,[CH]=C + O=C(Oc1nc2ncc(C(F)F)cc2o1)C1[CH]CC(F)C1,411.2
C-H,C=CC1[CH]C(F)CC1C(=O)Oc1nc2ncc(C(F)F)cc2o1 + [H],414.0
C-H,C=CC1C[C](F)CC1C(=O)Oc1nc2ncc(C(F)F)cc2o1 + [H],415.3
C-H,C=CC1CC(F)[CH]C1C(=O)Oc1nc2ncc(C(F)F)cc2o1 + [H],418.2
C-C,C=CC1CC(F)CC1C(=O)Oc1nc2nc[c]cc2o1 + F[CH]F,445.6
C-O,C=CC1CC(F)CC1C([O])=O + FC(F)c1cnc2n[c]oc2c1,448.7
C-F,C=CC1CC(F)CC1C(=O)Oc1nc2ncc([CH]F)cc2o1 + [F],449.7
C-H,C=[C]C1CC(F)CC1C(=O)Oc1nc2ncc(C(F)F)cc2o1 + [H],454.6
C-H,C=CC1CC(F)CC1C(=O)Oc1nc2n[c]c(C(F)F)cc2o1 + [H],455.8
C-H,[CH]=CC1CC(F)CC1C(=O)Oc1nc2ncc(C(F)F)cc2o1 + [H],467.9
C-F,C=CC1C[CH]CC1C(=O)Oc1nc2ncc(C(F)F)cc2o1 + [F],469.5
C-H,C=CC1CC(F)CC1C(=O)Oc1nc2ncc(C(F)F)[c]c2o1 + [H],485.6